Distorted molecules: computed positions (Å), displacements from the relaxed shape (Å), forces (kcal/mol/Å, ±0.2) and work on the way back, half of force times distance (kcal/mol); atoms in the order of the SMILES, hydrogens last

# COC(=O)[C@H](O)C(=O)CS(C)(=O)=O

{"atoms": ["C", "O", "C", "O", "C", "O", "C", "O", "C", "S", "C", "O", "O", "H", "H", "H", "H", "H", "H", "H", "H", "H", "H"],
 "positions": [[1.691, -1.015, -2.291], [1.712, -0.931, -0.977], [0.863, -1.612, -0.326], [-0.124, -2.687, -0.875], [0.532, -1.511, 1.158], [-0.526, -2.272, 1.596], [0.227, -0.008, 1.639], [1.172, 0.974, 1.835], [-1.268, 0.606, 1.231], [-1.299, 1.413, -0.105], [-0.47, 2.796, 0.198], [-2.805, 1.829, -0.087], [-0.739, 0.637, -1.316], [2.64, -0.514, -2.71], [0.973, -0.641, -2.837], [2.063, -2.195, -2.466], [1.543, -1.657, 1.543], [-0.904, -2.77, 0.868], [-1.803, -0.437, 1.365], [-1.625, 1.059, 2.283], [-1.098, 3.339, 0.87], [0.454, 2.556, 0.467], [-0.533, 3.331, -0.941]],
 "displacements": [[-0.075, 0.036, 0.001], [0.043, 0.044, -0.119], [0.161, 0.093, 0.011], [-0.126, -0.199, 0.052], [-0.012, -0.022, -0.007], [-0.064, 0.057, -0.048], [0.006, 0.016, 0.176], [0.088, 0.221, 0.044], [-0.044, 0.195, -0.094], [0.167, 0.048, 0.058], [0.116, -0.068, 0.07], [0.057, 0.163, 0.168], [0.072, -0.019, -0.089], [0.041, -0.102, -0.154], [0.133, 0.047, -0.108], [0.113, -0.119, 0.131], [0.039, 0.036, -0.102], [-0.139, 0.069, -0.009], [0.1, -0.004, 0.139], [-0.107, 0.031, 0.111], [-0.034, -0.059, -0.074], [0.005, -0.077, 0.11], [0.135, -0.098, -0.143]],
 "forces": [[199.1, -123.3, -79.8], [-14.3, 32.4, 113.4], [-186.1, -142.1, -43.3], [132.1, 131.7, 45.5], [24.9, 61.7, 8.7], [14.8, 4.5, 22.0], [84.4, 144.7, -54.0], [-106.8, -143.0, -10.9], [36.1, -182.0, 255.0], [-159.1, 0.6, -204.7], [-52.0, 93.8, -110.4], [103.3, -26.3, -20.4], [-30.0, 54.0, 94.5], [-29.6, -6.6, 24.1], [-106.2, 30.7, -45.6], [-42.7, 65.4, -11.7], [-3.5, -18.7, 25.0], [8.9, -3.6, -21.9], [4.9, 49.5, -34.9], [16.4, -0.5, -66.0], [3.2, 12.5, 12.3], [93.0, -7.6, 28.5], [9.2, -28.0, 74.6]],
 "work": [[9.7], [6.3], [21.8], [20.2], [0.9], [0.9], [3.3], [20.7], [30.5], [19.2], [10.1], [0.9], [5.8], [2.1], [3.9], [7.1], [1.7], [0.6], [2.3], [4.5], [0.9], [-2.1], [3.3]]}

Sum of the work: 174.8 kcal/mol. Energy above the relaxed shape: 195.6 kcal/mol

# COP(=O)(OC)O[C@H]1CCC[C@H]1Br

{"atoms": ["C", "O", "P", "O", "O", "C", "O", "C", "C", "C", "C", "C", "Br", "H", "H", "H", "H", "H", "H", "H", "H", "H", "H", "H", "H", "H", "H"],
 "positions": [[-3.688, 0.774, -0.329], [-2.337, 1.022, -0.286], [-1.571, 0.092, 0.558], [-1.679, -1.386, 0.213], [-1.941, 0.361, 2.082], [-1.405, -0.578, 3.031], [-0.001, 0.603, 0.35], [0.855, 0.272, -0.702], [1.893, 1.274, -0.795], [3.109, 0.404, -1.462], [2.59, -0.87, -1.53], [1.367, -1.053, -0.44], [2.301, -1.176, 1.341], [-4.199, 1.435, -1.116], [-3.844, -0.274, -0.776], [-4.258, 0.89, 0.569], [-1.741, -0.33, 3.995], [-1.632, -1.586, 2.812], [-0.333, -0.4, 2.934], [0.156, 0.24, -1.517], [1.554, 2.023, -1.511], [2.18, 1.749, 0.133], [3.303, 0.912, -2.522], [3.872, 0.48, -0.829], [1.971, -1.066, -2.425], [3.194, -1.776, -1.481], [0.704, -1.802, -0.517]],
 "displacements": [[0.118, 0.033, 0.072], [0.092, -0.057, -0.105], [-0.04, 0.055, -0.018], [-0.05, -0.044, 0.106], [-0.028, 0.077, 0.005], [-0.037, 0.034, -0.03], [0.095, -0.076, -0.114], [0.111, -0.02, -0.08], [0.026, -0.026, 0.026], [0.105, -0.092, 0.029], [0.081, 0.094, 0.013], [-0.078, -0.001, 0.025], [0.02, 0.006, 0.042], [0.002, -0.055, -0.039], [0.038, -0.025, 0.067], [0.09, 0.118, 0.026], [0.056, -0.015, -0.016], [0.011, 0.051, -0.011], [-0.049, 0.116, -0.156], [0.02, 0.029, 0.012], [0.02, -0.127, -0.098], [0.012, 0.079, -0.024], [0.067, 0.045, -0.034], [-0.04, -0.085, 0.069], [-0.052, 0.103, 0.076], [-0.106, -0.079, -0.069], [-0.067, 0.096, 0.005]],
 "forces": [[-86.3, -27.9, -92.0], [-24.5, 81.4, -31.1], [134.0, -148.0, 43.1], [-1.3, 69.3, 11.3], [-10.3, 10.2, -30.4], [40.5, 22.4, -21.8], [-94.4, 30.1, 71.3], [-80.6, -3.7, 45.5], [51.2, 13.0, -52.5], [-52.0, 145.3, -68.2], [-97.9, -172.2, -11.4], [146.9, 49.3, -19.6], [-15.7, 0.5, -13.9], [25.6, -13.0, 27.9], [3.0, 30.8, 24.1], [7.2, 1.3, 19.1], [-12.5, 13.4, 23.3], [-9.5, -21.3, -13.1], [1.8, -12.7, 13.8], [10.1, -5.8, -31.9], [6.0, 6.9, 6.1], [-2.7, -4.7, 5.4], [2.6, -29.9, 53.8], [79.9, 10.9, 48.4], [10.6, 8.1, -4.2], [13.8, 10.6, 2.6], [-45.7, -64.3, -5.7]],
 "work": [[8.9], [1.8], [7.1], [0.9], [-0.5], [0.0], [9.7], [6.3], [0.2], [10.4], [12.1], [6.0], [0.4], [0.2], [-0.5], [-0.6], [0.6], [0.5], [1.9], [0.2], [0.7], [0.3], [1.5], [0.4], [0.0], [1.2], [1.6]]}

Sum of the work: 71.3 kcal/mol. Energy above the relaxed shape: 70.2 kcal/mol

# NC(=O)C[SiH2]c1ccncc1

{"atoms": ["N", "C", "O", "C", "Si", "C", "C", "C", "N", "C", "C", "H", "H", "H", "H", "H", "H", "H", "H", "H", "H"],
 "positions": [[-0.283, 2.391, 1.415], [-0.949, 2.074, 0.338], [-0.653, 2.629, -0.707], [-2.028, 1.025, 0.399], [-1.615, -0.345, -0.828], [0.147, -0.906, -0.567], [1.24, -0.126, -0.957], [2.528, -0.58, -0.698], [2.802, -1.737, -0.088], [1.761, -2.484, 0.28], [0.436, -2.117, 0.066], [-0.512, 1.852, 2.348], [0.47, 2.981, 1.476], [-2.161, 0.619, 1.403], [-2.966, 1.485, 0.088], [-2.504, -1.496, -0.566], [-1.811, 0.143, -2.201], [1.096, 0.826, -1.449], [3.384, 0.013, -0.994], [1.995, -3.421, 0.768], [-0.358, -2.779, 0.388]],
 "displacements": [[0.021, 0.049, -0.085], [0.0, 0.0, 0.0], [0.0, 0.0, 0.0], [0.0, 0.0, 0.0], [0.0, 0.0, 0.0], [0.0, 0.0, 0.0], [0.0, 0.0, 0.0], [0.0, 0.0, 0.0], [0.0, 0.0, 0.0], [0.0, 0.0, 0.0], [0.0, 0.0, 0.0], [0.0, 0.0, 0.0], [0.0, 0.0, 0.0], [0.0, 0.0, 0.0], [0.0, 0.0, 0.0], [0.0, 0.0, 0.0], [0.0, 0.0, 0.0], [0.0, 0.0, 0.0], [0.0, 0.0, 0.0], [0.0, 0.0, 0.0], [0.0, 0.0, 0.0]],
 "forces": [[-45.1, -81.3, 141.0], [-9.3, 5.1, -46.6], [-6.3, -0.1, -23.6], [1.9, 0.7, 4.5], [0.5, 0.2, -0.3], [0.0, -0.1, 0.1], [0.3, 0.2, 0.0], [0.1, 0.4, -0.3], [0.5, -0.1, 0.0], [-0.8, -0.2, 0.1], [-0.2, -0.1, 0.1], [16.2, 38.4, -63.5], [41.8, 36.8, -11.7], [-0.4, -0.3, -0.3], [0.8, 0.4, 0.3], [-0.1, 0.1, 0.2], [0.0, 0.0, -0.2], [-0.2, 0.2, -0.1], [-0.1, -0.1, 0.0], [0.2, -0.1, 0.1], [0.3, -0.1, 0.1]],
 "work": [[8.5], [0.0], [0.0], [0.0], [0.0], [0.0], [0.0], [0.0], [0.0], [0.0], [0.0], [0.0], [0.0], [0.0], [0.0], [0.0], [0.0], [0.0], [0.0], [0.0], [0.0]]}

Sum of the work: 8.5 kcal/mol. Energy above the relaxed shape: 9.0 kcal/mol

# C#CCCC(=O)O[C@H](C=C)C(=O)O

{"atoms": ["C", "C", "C", "C", "C", "O", "O", "C", "C", "C", "C", "O", "O", "H", "H", "H", "H", "H", "H", "H", "H", "H", "H"],
 "positions": [[4.644, -2.225, -1.328], [3.332, -2.266, -0.826], [2.081, -2.07, -0.181], [1.336, -0.949, -0.501], [-0.151, -0.626, 0.091], [-0.554, -1.51, 0.818], [-0.677, 0.314, -0.379], [-1.692, 0.938, 0.505], [-2.429, 1.863, -0.082], [-1.972, 2.476, -1.117], [-1.452, 0.989, 1.835], [-0.337, 1.267, 2.207], [-2.512, 1.286, 2.587], [5.187, -2.229, -2.235], [2.201, -1.818, 0.815], [1.583, -2.934, -0.591], [1.045, -0.817, -1.798], [2.245, 0.268, -0.487], [-2.433, -0.15, 0.446], [-3.369, 1.972, 0.286], [-2.72, 3.432, -1.728], [-1.107, 2.21, -1.697], [-2.223, 1.222, 3.518]],
 "displacements": [[0.223, 0.088, 0.19], [-0.049, -0.044, 0.09], [-0.032, 0.018, 0.023], [-0.03, -0.117, 0.135], [-0.201, 0.072, 0.017], [-0.137, -0.022, -0.034], [-0.103, -0.132, -0.094], [0.086, 0.233, 0.095], [0.07, 0.017, 0.161], [0.057, -0.065, 0.157], [0.007, -0.058, -0.024], [0.031, -0.006, -0.089], [0.078, 0.197, 0.002], [-0.153, 0.175, -0.194], [-0.095, 0.235, -0.055], [0.09, 0.031, -0.207], [-0.131, 0.022, -0.089], [0.294, 0.204, -0.055], [-0.026, 0.037, 0.025], [0.089, -0.112, 0.085], [-0.116, 0.078, -0.036], [-0.036, -0.104, 0.019], [0.109, -0.103, 0.033]],
 "forces": [[-229.6, -3.2, 91.2], [251.6, 25.9, -105.8], [20.7, -62.2, -9.0], [-56.9, 221.1, -159.7], [199.2, -241.5, 58.6], [-27.6, 11.7, 21.2], [-86.1, 229.8, -45.3], [-42.5, -276.4, -85.8], [-31.7, 82.2, -56.5], [-55.6, 115.4, -116.6], [69.0, 88.9, 109.0], [21.3, -30.3, 20.9], [-19.8, -30.3, 17.5], [12.8, -4.4, -7.2], [9.6, -36.8, 65.3], [-23.5, -20.4, 32.3], [23.5, -13.3, 80.2], [-64.1, -75.7, 7.2], [24.9, 60.5, 13.0], [-55.8, 22.0, 26.5], [54.6, -74.5, 47.3], [7.9, 3.7, 8.9], [-1.7, 7.6, -13.3]],
 "work": [[17.1], [11.5], [1.0], [22.9], [28.2], [-1.4], [8.6], [38.1], [5.0], [14.5], [3.6], [0.5], [3.7], [0.7], [6.6], [4.7], [5.3], [17.3], [-1.0], [2.6], [6.9], [0.3], [0.7]]}

Sum of the work: 197.4 kcal/mol. Energy above the relaxed shape: 221.4 kcal/mol

# Cc1ccc(COS(=O)(=O)O)cc1

{"atoms": ["C", "C", "C", "C", "C", "C", "O", "S", "O", "O", "O", "C", "C", "H", "H", "H", "H", "H", "H", "H", "H", "H", "H"],
 "positions": [[1.511, 3.195, 0.148], [1.054, 1.769, 0.251], [1.745, 0.749, -0.405], [1.343, -0.574, -0.295], [0.231, -0.912, 0.478], [-0.244, -2.332, 0.536], [-0.881, -2.749, -0.708], [-2.249, -2.075, -1.086], [-2.945, -1.76, 0.113], [-2.807, -2.864, -2.106], [-1.808, -0.732, -1.775], [-0.465, 0.099, 1.138], [0.002, 1.348, 0.971], [1.909, 3.408, -0.842], [2.302, 3.397, 0.871], [0.694, 3.886, 0.348], [2.605, 0.996, -1.014], [1.882, -1.35, -0.822], [-0.953, -2.483, 1.347], [0.583, -3.029, 0.627], [-1.507, -0.112, -1.093], [-1.337, -0.151, 1.727], [-0.607, 2.201, 1.538]],
 "displacements": [[0.0, 0.0, 0.0], [0.0, 0.0, 0.0], [0.0, 0.0, 0.0], [0.0, 0.0, 0.0], [0.0, 0.0, 0.0], [0.0, 0.0, 0.0], [0.0, 0.0, 0.0], [0.0, 0.0, 0.0], [0.0, 0.0, 0.0], [0.0, 0.0, 0.0], [0.0, 0.0, 0.0], [0.0, 0.0, 0.0], [0.056, -0.077, -0.052], [0.0, 0.0, 0.0], [0.0, 0.0, 0.0], [0.0, 0.0, 0.0], [0.0, 0.0, 0.0], [0.0, 0.0, 0.0], [0.0, 0.0, 0.0], [0.0, 0.0, 0.0], [0.0, 0.0, 0.0], [0.0, 0.0, 0.0], [0.0, 0.0, 0.0]],
 "forces": [[-3.7, -0.2, 2.9], [43.6, -6.1, -33.1], [9.8, -0.2, -7.3], [-0.4, -0.5, 0.5], [-1.2, -10.4, -0.9], [0.5, -0.9, -1.0], [0.1, 0.2, 0.1], [0.4, -0.7, -0.2], [-0.1, 0.3, 0.5], [-0.1, 0.1, 0.1], [0.0, 0.2, -0.3], [1.1, -53.7, -8.5], [-80.0, 111.0, 74.6], [-0.4, -0.9, 0.1], [-0.3, -0.4, 0.0], [0.1, -0.4, 0.1], [0.6, -1.2, -0.5], [-0.1, 0.2, 0.0], [0.3, -0.1, -0.1], [-0.3, -0.2, 0.2], [-0.1, -0.1, -0.1], [0.8, 4.7, 0.1], [29.5, -40.8, -27.3]],
 "work": [[0.0], [0.0], [0.0], [0.0], [0.0], [0.0], [0.0], [0.0], [0.0], [0.0], [0.0], [0.0], [8.5], [0.0], [0.0], [0.0], [0.0], [0.0], [0.0], [0.0], [0.0], [0.0], [0.0]]}

Sum of the work: 8.5 kcal/mol. Energy above the relaxed shape: 8.9 kcal/mol